## Effects of one substituent, computed (isolated molecules, 298.15 K, ±0.5 kcal/mol)

### Bond dissociation enthalpy

{"substituent": "H", "molecule": "C=CC(OC(C)=O)C(N)=O", "product": "C=[C]C(OC(C)=O)C(N)=O + [H]", "bond_dissociation_enthalpy_kcal_per_mol": 109.8}
{"substituent": "mercapto", "molecule": "C=CC(OC(=O)CS)C(N)=O", "product": "C=[C]C(OC(=O)CS)C(N)=O + [H]", "bond_dissociation_enthalpy_kcal_per_mol": 110.4}
{"substituent": "cyclopropyl", "molecule": "C=CC(OC(=O)CC1CC1)C(N)=O", "product": "C=[C]C(OC(=O)CC1CC1)C(N)=O + [H]", "bond_dissociation_enthalpy_kcal_per_mol": 110.5}
{"substituent": "methylsulfonyl", "molecule": "C=CC(OC(=O)CS(C)(=O)=O)C(N)=O", "product": "C=[C]C(OC(=O)CS(C)(=O)=O)C(N)=O + [H]", "bond_dissociation_enthalpy_kcal_per_mol": 110.6}
{"substituent": "4-aminophenyl", "molecule": "C=CC(OC(=O)Cc1ccc(N)cc1)C(N)=O", "product": "C=[C]C(OC(=O)Cc1ccc(N)cc1)C(N)=O + [H]", "bond_dissociation_enthalpy_kcal_per_mol": 111.3}
{"substituent": "methoxycarbonyl", "molecule": "C=CC(OC(=O)CC(=O)OC)C(N)=O", "product": "C=[C]C(OC(=O)CC(=O)OC)C(N)=O + [H]", "bond_dissociation_enthalpy_kcal_per_mol": 111.3}
{"substituent": "methylthio", "molecule": "C=CC(OC(=O)CSC)C(N)=O", "product": "C=[C]C(OC(=O)CSC)C(N)=O + [H]", "bond_dissociation_enthalpy_kcal_per_mol": 111.3}
{"substituent": "allyl", "molecule": "C=CCCC(=O)OC(C=C)C(N)=O", "product": "C=[C]C(OC(=O)CCC=C)C(N)=O + [H]", "bond_dissociation_enthalpy_kcal_per_mol": 111.4}
{"substituent": "4-chlorophenyl", "molecule": "C=CC(OC(=O)Cc1ccc(Cl)cc1)C(N)=O", "product": "C=[C]C(OC(=O)Cc1ccc(Cl)cc1)C(N)=O + [H]", "bond_dissociation_enthalpy_kcal_per_mol": 111.5}

### Deprotonation enthalpy

{"substituent": "nitro", "molecule": "O=C(O)CNC(=O)NC[N+](=O)[O-]", "product": "O=C(O)CNC(=O)[N-]C[N+](=O)[O-]", "deprotonation_enthalpy_kcal_per_mol": 327.6}
{"substituent": "trifluoromethyl", "molecule": "O=C(O)CNC(=O)NCC(F)(F)F", "product": "O=C(O)CNC(=O)[N-]CC(F)(F)F", "deprotonation_enthalpy_kcal_per_mol": 330.4}
{"substituent": "chloro", "molecule": "O=C(O)CNC(=O)NCCl", "product": "O=C(O)CNC(=O)[N-]CCl", "deprotonation_enthalpy_kcal_per_mol": 331.5}
{"substituent": "acetyl", "molecule": "CC(=O)CNC(=O)NCC(=O)O", "product": "CC(=O)C[N-]C(=O)NCC(=O)O", "deprotonation_enthalpy_kcal_per_mol": 333.8}
{"substituent": "formyl", "molecule": "O=CCNC(=O)NCC(=O)O", "product": "O=CC[N-]C(=O)NCC(=O)O", "deprotonation_enthalpy_kcal_per_mol": 335.1}
{"substituent": "hydroxy", "molecule": "O=C(O)CNC(=O)NCO", "product": "O=C(O)CNC(=O)[N-]CO", "deprotonation_enthalpy_kcal_per_mol": 336.1}
{"substituent": "carbamoyl", "molecule": "NC(=O)CNC(=O)NCC(=O)O", "product": "NC(=O)C[N-]C(=O)NCC(=O)O", "deprotonation_enthalpy_kcal_per_mol": 337.1}
{"substituent": "carboxy", "molecule": "O=C(O)CNC(=O)NCC(=O)O", "product": "O=C(O)C[N-]C(=O)NCC(=O)O", "deprotonation_enthalpy_kcal_per_mol": 337.4}
{"substituent": "vinyl", "molecule": "C=CCNC(=O)NCC(=O)O", "product": "C=CC[N-]C(=O)NCC(=O)O", "deprotonation_enthalpy_kcal_per_mol": 337.7}
{"substituent": "methoxycarbonyl", "molecule": "COC(=O)CNC(=O)NCC(=O)O", "product": "COC(=O)C[N-]C(=O)NCC(=O)O", "deprotonation_enthalpy_kcal_per_mol": 339.1}
{"substituent": "benzyl", "molecule": "O=C(O)CNC(=O)NCCc1ccccc1", "product": "O=C(O)CNC(=O)[N-]CCc1ccccc1", "deprotonation_enthalpy_kcal_per_mol": 339.4}
{"substituent": "ethyl", "molecule": "CCCNC(=O)NCC(=O)O", "product": "CCC[N-]C(=O)NCC(=O)O", "deprotonation_enthalpy_kcal_per_mol": 339.5}

### Proton affinity

{"substituent": "4-cyanophenyl", "molecule": "N#Cc1ccc(CC(=O)SCO)cc1", "product": "N#Cc1ccc(CC(=O)[SH+]CO)cc1", "proton_affinity_kcal_per_mol": 182.1}
{"substituent": "4-nitrophenyl", "molecule": "O=C(Cc1ccc([N+](=O)[O-])cc1)SCO", "product": "O=C(Cc1ccc([N+](=O)[O-])cc1)[SH+]CO", "proton_affinity_kcal_per_mol": 183.1}
{"substituent": "H", "molecule": "CC(=O)SCO", "product": "CC(=O)[SH+]CO", "proton_affinity_kcal_per_mol": 184.2}
{"substituent": "fluoromethyl", "molecule": "O=C(CCF)SCO", "product": "O=C(CCF)[SH+]CO", "proton_affinity_kcal_per_mol": 184.3}
{"substituent": "mercapto", "molecule": "O=C(CS)SCO", "product": "O=C(CS)[SH+]CO", "proton_affinity_kcal_per_mol": 184.3}
{"substituent": "oxiranyl", "molecule": "O=C(CC1CO1)SCO", "product": "O=C(CC1CO1)[SH+]CO", "proton_affinity_kcal_per_mol": 189.4}
{"substituent": "dimethylamino", "molecule": "CN(C)CC(=O)SCO", "product": "CN(C)CC(=O)[SH+]CO", "proton_affinity_kcal_per_mol": 192.7}